## Calculated conformers (gas phase, atoms numbered as in the SMILES, hydrogens last, ±0.1 kcal/mol)

### C#Cc1c[nH]c(C(C)C)n1

conformer,shape,ΔE (kcal/mol)
1,N5-C6-C7-C8 -119°,0.00
2,N5-C6-C7-C8 63°,0.34

### Cc1nc([C@H](C)[C@H]2CC[C@H]3CCCO[C@H]3CCN2)cnc1C(=O)O

conformer,shape,ΔE (kcal/mol)
1,N3-C4-C5-C6 27°; C4-C5-C7-C8 59°; N20-C21-C22-O23 -179°; C21-C22-O24-H51 0°; C9 on C10 axial; C16 on C15 equatorial; hydrogen bond O24-H···N20 1.95 Å,0.00
2,N3-C4-C5-C6 58°; C4-C5-C7-C8 -180°; N20-C21-C22-O23 180°; C21-C22-O24-H51 0°; hydrogen bond O24-H···N20 1.95 Å,2.92
3,N3-C4-C5-C6 73°; C4-C5-C7-C8 -173°; N20-C21-C22-O23 180°; C21-C22-O24-H51 0°; C9 on C10 equatorial; C16 on C15 axial; hydrogen bond O24-H···N20 1.95 Å,3.27
4,N3-C4-C5-C6 -108°; C4-C5-C7-C8 -176°; N20-C21-C22-O23 -179°; C21-C22-O24-H51 0°; hydrogen bond O24-H···N20 1.94 Å,5.30
5,N3-C4-C5-C6 32°; C4-C5-C7-C8 -69°; N20-C21-C22-O23 -180°; C21-C22-O24-H51 0°; C9 on C10 equatorial; C16 on C15 axial; hydrogen bond O24-H···N20 1.95 Å,5.89

### Cc1nc([C@H](C)[C@H]2CC[C@H]3CCCO[C@@H]3CCN2)cnc1C(=O)O

conformer,shape,ΔE (kcal/mol)
1,N3-C4-C5-C6 37°; C4-C5-C7-C8 -77°; N20-C21-C22-O23 -180°; C21-C22-O24-H51 0°; C9 on C10 equatorial; C16 on C15 equatorial; hydrogen bond O24-H···N20 1.95 Å,0.00
2,N3-C4-C5-C6 -154°; C4-C5-C7-C8 -72°; N20-C21-C22-O23 -179°; C21-C22-O24-H51 0°; C9 on C10 equatorial; C16 on C15 equatorial; hydrogen bond O24-H···N20 1.95 Å,1.37
3,N3-C4-C5-C6 59°; C4-C5-C7-C8 -173°; N20-C21-C22-O23 -179°; C21-C22-O24-H51 0°; C9 on C10 equatorial; C16 on C15 equatorial; hydrogen bond O24-H···N20 1.95 Å,2.06
4,N3-C4-C5-C6 30°; C4-C5-C7-C8 63°; N20-C21-C22-O23 -179°; C21-C22-O24-H51 0°; C9 on C10 equatorial; C16 on C15 equatorial; hydrogen bond O24-H···N20 1.95 Å,2.74

### Cc1nc([C@H](C)[C@H]2CC[C@@H]3CCCO[C@@H]3CCN2)cnc1C(=O)O

conformer,shape,ΔE (kcal/mol)
1,N3-C4-C5-C6 -122°; C4-C5-C7-C8 -55°; N20-C21-C22-O23 179°; C21-C22-O24-H51 0°; C9 on C10 axial; C16 on C15 equatorial; hydrogen bond O24-H···N20 1.94 Å,0.00
2,N3-C4-C5-C6 43°; C4-C5-C7-C8 -71°; N20-C21-C22-O23 180°; C21-C22-O24-H51 0°; C9 on C10 axial; C16 on C15 equatorial; hydrogen bond O24-H···N20 1.95 Å,0.67
3,N3-C4-C5-C6 60°; C4-C5-C7-C8 176°; N20-C21-C22-O23 -178°; C21-C22-O24-H51 -180°; C9 on C10 axial; C16 on C15 equatorial,1.38
4,N3-C4-C5-C6 -155°; C4-C5-C7-C8 -73°; N20-C21-C22-O23 179°; C21-C22-O24-H51 0°; C9 on C10 equatorial; C16 on C15 axial; hydrogen bond O24-H···N20 1.95 Å,1.81
5,N3-C4-C5-C6 -156°; C4-C5-C7-C8 -59°; N20-C21-C22-O23 180°; C21-C22-O24-H51 0°; C9 on C10 axial; C16 on C15 equatorial; hydrogen bond O24-H···N20 1.95 Å,2.94